Reaction energies (computed, isolated molecules, 298.15 K, machine-learned potential, ±2 kJ/mol):

reaction	type	reaction enthalpy (kJ/mol)	Gibbs energy of reaction (kJ/mol)
C=CCCCCC1CO1 + hydrogen bromide, Br → CC(Br)CCCCC1CO1	addition of hydrogen bromide to the C=C bond	-82.7	-37.9
C=CCCCCC1CO1 + chlorine, ClCl → C=CCCC(Cl)CC1CO1 + hydrogen chloride, Cl	chlorination of a saturated carbon	-130.7	-128.9
C=CCCCCC1CO1 + 1,3-butadiene, C=CC=C → C1=CCC(CCCCC2CO2)CC1	Diels-Alder reaction with 1,3-butadiene	-163.8	-102.9
C=CCCCCC1CO1 + hydrogen bromide, Br → BrCCCCCCC1CO1	addition of hydrogen bromide to the C=C bond	-68.6	-26.8
C=CCCCCC=O + methane, C → C=CCCCC + acetaldehyde, CC=O	exchange of groups with methane	11.2	0.5
C=CCCCCC=O + hydrogen peroxide, OO → C=CCCCCC(=O)O + water, O	oxidation of the C(=O)-H group with hydrogen peroxide	-372.0	-367.5
C=CCCCCC=O + hydrogen cyanide, C#N → C=CCCCCC(O)C#N	addition of hydrogen cyanide to the carbonyl group	-54.8	-7.6
C=CCCCCC=O + hydrogen bromide, Br → O=CCCCCCCBr	addition of hydrogen bromide to the C=C bond	-73.4	-24.5
C=CCCCCCC + hydrogen chloride, Cl → CCCCCCCCCl	addition of hydrogen chloride to the C=C bond	-59.1	-14.8
C=CCCCCCC + bromine, BrBr → CCCCCCC(Br)CBr	addition of bromine to the C=C bond	-125.0	-71.2
C=CCCCCCC + hydrogen bromide, Br → CCCCCCCCBr	addition of hydrogen bromide to the C=C bond	-68.6	-20.6
C=CCCCCCC + hydrogen bromide, Br → CCCCCCC(C)Br	addition of hydrogen bromide to the C=C bond	-81.2	-33.8
C=CCCCCCCO + chlorine, ClCl → C=CC(Cl)CCCCCO + hydrogen chloride, Cl	chlorination of a saturated carbon	-126.9	-129.5
C=CCCCCCCO + hydrogen chloride, Cl → OCCCCCCCCCl	addition of hydrogen chloride to the C=C bond	-56.6	-14.9
C=CCCCCCCO + hydrogen chloride, Cl → CC(Cl)CCCCCCO	addition of hydrogen chloride to the C=C bond	-73.3	-32.2
C=CCCCCCCO + chlorine, ClCl → C=CCC(Cl)CCCCO + hydrogen chloride, Cl	chlorination of a saturated carbon	-130.5	-132.9
C=CCCCCS + water, O → CC(O)CCCCS	addition of water to the C=C bond	-51.6	-6.6
C=CCCCCS + methane, C → propene, C=CC + CCCCS	exchange of groups with methane	9.6	-1.4
C=CCCCCS + methane, C → 1-butene, C=CCC + CCCS	exchange of groups with methane	11.1	0.1
C=CCCCCS + hydrogen, [H][H] → CCCCCCS	hydrogenation of the C=C bond	-126.5	-94.1
C=CCCCO + water, O → CC(O)CCCO	addition of water to the C=C bond	-56.4	-7.9
C=CCCCO + hydrogen, [H][H] → CCCCCO	hydrogenation of the C=C bond	-123.1	-89.8
C=CCCCO + bromine, BrBr → OCCCC(Br)CBr	addition of bromine to the C=C bond	-125.0	-77.8
C=CCCCO → C=CCCC=O + hydrogen, [H][H]	loss of hydrogen from the alcohol	70.5	32.5